**Bond dissociation enthalpies (computed, gas phase, 298.15 K, machine-learned potential, ±0.5 kcal/mol)**

CC(=O)c1cc(C=O)no1:

bond  radicals formed                              bond dissociation enthalpy (kcal/mol)
C-H   CC(=O)c1[c]c(C=O)no1 + hydrogen atom, [H]    124.0
C-C   acetyl radical, C[C]=O + O=Cc1c[c]on1        103.2
C-C   CC(=O)c1c[c]no1 + formyl radical, [CH]=O     100.7
C-H   [CH2]C(=O)c1cc(C=O)no1 + hydrogen atom, [H]  95.8
C-H   CC(=O)c1cc([C]=O)no1 + hydrogen atom, [H]    93.0
C-C   methyl radical, [CH3] + O=[C]c1cc(C=O)no1    89.0

C=CCNC(=O)NCS:

bond  radicals formed                            bond dissociation enthalpy (kcal/mol)
C-H   [CH]=CCNC(=O)NCS + hydrogen atom, [H]      111.0
C-H   C=[C]CNC(=O)NCS + hydrogen atom, [H]       109.1
N-H   C=CC[N]C(=O)NCS + hydrogen atom, [H]       103.5
N-H   C=CCNC(=O)[N]CS + hydrogen atom, [H]       101.9
C-N   C=CC[NH] + O=[C]NCS                        96.3
C-N   C=CCN[C]=O + [NH]CS                        94.8
C-C   vinyl radical, [CH]=C + [CH2]NC(=O)NCS     94.3
C-H   C=CCNC(=O)N[CH]S + hydrogen atom, [H]      92.9
S-H   C=CCNC(=O)NC[S] + hydrogen atom, [H]       88.6
C-N   C=CCNC([NH])=O + [CH2]S                    86.1
C-H   C=C[CH]NC(=O)NCS + hydrogen atom, [H]      81.8
C-N   allyl radical, [CH2]C=C + [NH]C(=O)NCS     76.9
C-S   [CH2]NC(=O)NCC=C + sulfanyl radical, [SH]  70.8

C=CC(Cc1ccccc1)OC(C)=O:

bond  radicals formed                                  bond dissociation enthalpy (kcal/mol)
C-H   C=CC(Cc1cc[c]cc1)OC(C)=O + hydrogen atom, [H]    112.9
C-H   C=CC(Cc1[c]cccc1)OC(C)=O + hydrogen atom, [H]    112.7
C-H   C=CC(Cc1c[c]ccc1)OC(C)=O + hydrogen atom, [H]    112.6
C-H   [CH]=CC(Cc1ccccc1)OC(C)=O + hydrogen atom, [H]   111.8
C-H   C=[C]C(Cc1ccccc1)OC(C)=O + hydrogen atom, [H]    109.7
C-C   [CH2]C(C=C)OC(C)=O + phenyl radical, [c]1ccccc1  104.6
C-O   C=CC([O])Cc1ccccc1 + acetyl radical, C[C]=O      100.6
C-C   vinyl radical, [CH]=C + CC(=O)O[CH]Cc1ccccc1     99.8
C-H   [CH2]C(=O)OC(C=C)Cc1ccccc1 + hydrogen atom, [H]  98.5
C-C   C=CC(Cc1ccccc1)O[C]=O + methyl radical, [CH3]    93.9
C-H   C=CC([CH]c1ccccc1)OC(C)=O + hydrogen atom, [H]   90.2
C-H   C=C[C](Cc1ccccc1)OC(C)=O + hydrogen atom, [H]    84.4
C-O   C=C[CH]Cc1ccccc1 + CC([O])=O                     75.9
C-C   C=C[CH]OC(C)=O + benzyl radical, [CH2]c1ccccc1   62.9

C=CC=C=CCF:

bond  radicals formed                     bond dissociation enthalpy (kcal/mol)
C-H   [CH]=CC=C=CCF + hydrogen atom, [H]  112.1
C-H   C=[C]C=C=CCF + hydrogen atom, [H]   104.8
C-F   [CH2]C=C=CC=C + fluorine atom, [F]  99.2
C-C   vinyl radical, [CH]=C + [CH]=C=CCF  94.2
C-H   C=CC=C=C[CH]F + hydrogen atom, [H]  87.9
C-H   C=C[C]=C=CCF + hydrogen atom, [H]   86.4
C-H   C=CC=C=[C]CF + hydrogen atom, [H]   84.0
C-C   [CH]=C=CC=C + [CH2]F                73.9

CC(=O)c1cc(-c2ccccc2)cc(F)n1:

bond  radicals formed                                        bond dissociation enthalpy (kcal/mol)
C-F   CC(=O)c1cc(-c2ccccc2)c[c]n1 + fluorine atom, [F]       126.4
C-C   CC(=O)c1c[c]cc(F)n1 + phenyl radical, [c]1ccccc1       118.8
C-H   CC(=O)c1[c]c(-c2ccccc2)cc(F)n1 + hydrogen atom, [H]    116.0
C-H   CC(=O)c1cc(-c2ccccc2)[c]c(F)n1 + hydrogen atom, [H]    115.2
C-H   CC(=O)c1cc(-c2cc[c]cc2)cc(F)n1 + hydrogen atom, [H]    113.1
C-H   CC(=O)c1cc(-c2c[c]ccc2)cc(F)n1 + hydrogen atom, [H]    113.0
C-H   CC(=O)c1cc(-c2[c]cccc2)cc(F)n1 + hydrogen atom, [H]    112.6
C-H   [CH2]C(=O)c1cc(-c2ccccc2)cc(F)n1 + hydrogen atom, [H]  95.5
C-C   acetyl radical, C[C]=O + Fc1cc(-c2ccccc2)c[c]n1        95.3
C-C   methyl radical, [CH3] + O=[C]c1cc(-c2ccccc2)cc(F)n1    89.1

FC(F)(F)c1ccc2nc(C3CC3)[nH]c2c1:

bond  radicals formed                                          bond dissociation enthalpy (kcal/mol)
C-C   FC(F)(F)c1ccc2n[c][nH]c2c1 + [CH]1CC1                    120.6
C-F   fluorine atom, [F] + F[C](F)c1ccc2nc(C3CC3)[nH]c2c1      120.0
C-H   FC(F)(F)c1c[c]c2nc(C3CC3)[nH]c2c1 + hydrogen atom, [H]   115.0
C-H   FC(F)(F)c1[c]c2[nH]c(C3CC3)nc2cc1 + hydrogen atom, [H]   114.8
C-H   FC(F)(F)c1[c]cc2nc(C3CC3)[nH]c2c1 + hydrogen atom, [H]   114.3
C-C   F[C](F)F + [c]1ccc2nc(C3CC3)[nH]c2c1                     111.9
C-H   FC(F)(F)c1ccc2nc(C3[CH]C3)[nH]c2c1 + hydrogen atom, [H]  109.1
C-H   FC(F)(F)c1ccc2nc([C]3CC3)[nH]c2c1 + hydrogen atom, [H]   101.0
N-H   FC(F)(F)c1ccc2c(c1)[N]C(C1CC1)=N2 + hydrogen atom, [H]   98.5